Electron affinities of radicals, computed (isolated molecules, 298.15 K, machine-learned potential, ±1.9 kJ/mol)

radical	anion	electron affinity (kJ/mol)
COc1nc([NH])c[nH]1	COc1nc([NH-])c[nH]1	82.0
COC1=NC(N)=C[N]1	COc1nc(N)c[n-]1	165.7
[O]CCC1C=CCC1	[O-]CCC1C=CCC1	187.9